Bonds broken and formed (calculated, gas phase, 298.15 K, bond dissociation enthalpies in kcal/mol, from a machine-learned potential, ±0.5 kcal/mol)

CSC(C)CC(N)=O + O -> NC(=O)O + CSC(C)C
Broken: C-C in CSC(C)CC(N)=O 86.7, O-H in O 118.6
Formed: C-O in NC(=O)O 109.2, C-H in CSC(C)C 100.5
ΔH = 205.3 - 209.7 = -4.4 kcal/mol

CN1CCN=N1 + N -> CN + C1CNN=N1
Broken: C-N in CN1CCN=N1 77.7, N-H in N 107.2
Formed: C-N in CN 84.2, N-H in C1CNN=N1 92.1
ΔH = 184.9 - 176.3 = 8.6 kcal/mol

CCCC(Cl)C1CC1 + OO -> OC(Cl)C1CC1 + CCCO
Broken: C-C in CCCC(Cl)C1CC1 86.4, O-O in OO 50.1
Formed: C-O in OC(Cl)C1CC1 93.8, C-O in CCCO 94.0
ΔH = 136.5 - 187.8 = -51.3 kcal/mol

CC(=O)NC(C)(C)CN + [H][H] -> CC(C)(N)CN + CC=O
Broken: N-C in CC(=O)NC(C)(C)CN 96.6, H-H in [H][H] 104.1
Formed: N-H in CC(C)(N)CN 100.6, C-H in CC=O 89.1
ΔH = 200.7 - 189.7 = 11.0 kcal/mol